Computed geometry and vibrations of CC(=O)Nc1ccc(Cl)c(CCO)c1/C(F)=C\[C@@H]1CCCO1, C16H19ClFNO3 (gas phase, Å, at the energy minimum)

41
C16H19ClFNO3
C 2.40 -2.42 1.07
H -1.88 3.69 0.72
C 1.16 -2.29 0.45
C 2.47 2.01 -1.61
H 3.95 0.39 -0.03
C 1.76 3.08 -2.40
H -4.08 2.64 0.82
C -0.73 -2.91 1.94
H 4.35 -1.61 1.37
F -0.50 -1.92 -2.06
Cl 2.74 -3.78 2.09
H -2.38 1.37 2.02
H -0.43 0.72 0.88
O -1.77 -3.83 2.22
C -0.35 -1.03 -1.06
C 3.18 -0.35 0.10
O 3.64 2.07 -1.32
C -3.32 2.14 0.23
C -2.59 1.04 1.00
H -2.37 -3.83 1.47
C -1.34 -0.16 -0.83
H 2.38 3.97 -2.41
H -2.20 -0.19 -1.48
H -0.07 -2.93 2.81
H -2.34 3.68 -1.00
C 1.94 -0.18 -0.52
C 0.06 -3.28 0.69
C 0.94 -1.16 -0.35
N 1.64 0.95 -1.29
H -0.62 -3.31 -0.16
H 1.60 2.74 -3.42
H 0.78 3.31 -1.96
H 0.47 -4.28 0.82
O -1.08 2.17 -0.44
H -3.14 0.10 1.05
C -1.28 0.90 0.22
H -1.12 -1.89 1.84
C -2.16 3.05 -0.13
H 0.68 1.07 -1.55
C 3.40 -1.47 0.89
H -3.78 1.75 -0.67

Harmonic vibrations (cm^-1): 25, 29, 37, 47, 52, 57, 68, 74, 91, 120, 121, 127, 143, 156, 166, 239, 249, 263, 291, 296, 312, 324, 330, 351, 405, 439, 455, 468, 482, 561, 574, 583, 590, 594, 630, 636, 664, 686, 719, 777, 790, 802, 842, 857, 870, 877, 896, 922, 931, 945, 971, 991, 1006, 1021, 1027, 1048, 1064, 1066, 1076, 1089, 1091, 1108, 1155, 1170, 1179, 1193, 1208, 1224, 1240, 1267, 1276, 1285, 1308, 1316, 1317, 1329, 1331, 1340, 1354, 1387, 1391, 1402, 1406, 1424, 1451, 1481, 1493, 1493, 1496, 1503, 1504, 1518, 1533, 1566, 1626, 1638, 1734, 1767, 3003, 3020, 3051, 3058, 3062, 3070, 3071, 3105, 3112, 3120, 3126, 3128, 3130, 3170, 3174, 3208, 3259, 3595, 3838
Zero-point energy: 207.5 kcal/mol
Entropy at 298.15 K (vibrations below 60 cm^-1 counted as 60): 663.9 J/(mol K)
Rotational constants (GHz): 0.306, 0.205, 0.142